Vibrations (calculated, gas phase, harmonic)

N#CC/C=C/[C@H](C=O)Oc1ccccc1, C12H11NO2

Frequencies (harmonic, cm-1): 29, 44, 53, 65, 80, 122, 131, 202, 204, 236, 297, 320, 355, 374, 418, 421, 486, 514, 591, 617, 629, 703, 716, 765, 772, 834, 853, 877, 904, 954, 968, 980, 1000, 1004, 1013, 1024, 1048, 1062, 1089, 1106, 1150, 1172, 1201, 1242, 1271, 1280, 1289, 1329, 1337, 1353, 1365, 1368, 1395, 1472, 1492, 1534, 1639, 1652, 1726, 1787, 2303, 2941, 3043, 3053, 3089, 3172, 3187, 3194, 3197, 3206, 3213, 3220
Zero-point energy: 5.501 eV
Entropy at 298.15 K (vibrations below 60 cm^-1 counted as 60): 503.9 J/(mol K)
Rotational constants (GHz): 1.420, 0.270, 0.235

CN(C)[C@H]1C[C@H](C(=O)O)CO1, C7H13NO3

Frequencies (harmonic, cm-1): 16, 39, 111, 127, 167, 232, 241, 266, 277, 322, 342, 419, 489, 544, 580, 621, 666, 728, 766, 806, 885, 920, 944, 996, 1012, 1073, 1082, 1092, 1101, 1120, 1128, 1161, 1192, 1209, 1252, 1276, 1286, 1304, 1326, 1337, 1350, 1388, 1430, 1438, 1440, 1477, 1491, 1500, 1507, 1517, 1527, 1532, 1814, 2993, 2996, 3005, 3051, 3082, 3087, 3088, 3101, 3118, 3122, 3126, 3145, 3767
Zero-point energy: 5.613 eV
Entropy at 298.15 K (vibrations below 60 cm^-1 counted as 60): 434.7 J/(mol K)
Rotational constants (GHz): 2.717, 0.578, 0.566

CN(C)[C@H]1C[C@@H](C(=O)O)CO1, C7H13NO3

Frequencies (harmonic, cm-1): 65, 107, 119, 133, 208, 226, 240, 275, 308, 383, 386, 425, 466, 515, 626, 719, 753, 775, 822, 864, 946, 964, 986, 1000, 1011, 1018, 1066, 1067, 1089, 1125, 1142, 1178, 1219, 1236, 1257, 1264, 1296, 1310, 1328, 1345, 1350, 1376, 1407, 1444, 1475, 1491, 1496, 1501, 1507, 1516, 1522, 1532, 1821, 2984, 2988, 3012, 3041, 3089, 3105, 3106, 3124, 3130, 3138, 3142, 3152, 3165
Zero-point energy: 5.634 eV
Entropy at 298.15 K (vibrations below 60 cm^-1 counted as 60): 420.9 J/(mol K)
Rotational constants (GHz): 1.742, 0.909, 0.771